Conformers, computed (gas phase, atoms numbered as in the SMILES, hydrogens last, machine-learned potential, ±0.4 kJ/mol)

**CC[C@@H]1CN[C@@H](CN(C)C)[C@@H](O)[C@@H]1Cl**

conformer: shape, relative energy (kJ/mol)
- 1: C1-C2-C3-C4 -178°; N5-C6-C7-N8 -57°; C6-C7-N8-C9 -72°; C6-C11-O12-H34 35°; C2 on C3 equatorial; C7 on C6 equatorial; O12 on C11 axial; Cl14 on C13 axial; hydrogen bond O12-H···N5 2.19 Å, 0.0
- 2: C1-C2-C3-C4 179°; N5-C6-C7-N8 70°; C6-C7-N8-C9 158°; C6-C11-O12-H34 -41°; C2 on C3 equatorial; C7 on C6 equatorial; O12 on C11 axial; Cl14 on C13 axial; hydrogen bond O12-H···N8 1.86 Å, 8.6
- 3: C1-C2-C3-C4 -180°; N5-C6-C7-N8 161°; C6-C7-N8-C9 -170°; C6-C11-O12-H34 -76°; C2 on C3 equatorial; C7 on C6 equatorial; O12 on C11 axial; Cl14 on C13 axial, 9.2
- 4: C1-C2-C3-C4 -68°; N5-C6-C7-N8 162°; C6-C7-N8-C9 -170°; C6-C11-O12-H34 -75°; C2 on C3 equatorial; C7 on C6 equatorial; O12 on C11 axial; Cl14 on C13 axial, 11.8

**CC[C@@H]1CN[C@@H](CN(C)C)[C@H](O)[C@@H]1Cl**

- 1: C1-C2-C3-C4 180°; N5-C6-C7-N8 -60°; C6-C7-N8-C9 162°; C6-C11-O12-H34 -77°; C2 on C3 equatorial; C7 on C6 equatorial; O12 on C11 equatorial; Cl14 on C13 axial, 0.0
- 2: C1-C2-C3-C4 -179°; N5-C6-C7-N8 179°; C6-C7-N8-C9 -166°; C6-C11-O12-H34 41°; C2 on C3 equatorial; C7 on C6 equatorial; O12 on C11 equatorial; Cl14 on C13 axial; hydrogen bond O12-H···N8 1.90 Å, 0.1
- 3: C1-C2-C3-C4 -68°; N5-C6-C7-N8 179°; C6-C7-N8-C9 -167°; C6-C11-O12-H34 41°; C2 on C3 equatorial; C7 on C6 equatorial; O12 on C11 equatorial; Cl14 on C13 axial; hydrogen bond O12-H···N8 1.90 Å, 2.8
- 4: C1-C2-C3-C4 180°; N5-C6-C7-N8 61°; C6-C7-N8-C9 110°; C6-C11-O12-H34 -76°; C2 on C3 equatorial; C7 on C6 equatorial; O12 on C11 equatorial; Cl14 on C13 axial, 7.2
- 5: C1-C2-C3-C4 -69°; N5-C6-C7-N8 61°; C6-C7-N8-C9 -127°; C6-C11-O12-H34 -75°; C2 on C3 equatorial; C7 on C6 equatorial; O12 on C11 equatorial; Cl14 on C13 axial, 9.8

**CC[C@@H]1CN[C@H](CN(C)C)[C@@H](O)[C@@H]1Cl**

- 1: C1-C2-C3-C4 -68°; N5-C6-C7-N8 176°; C6-C7-N8-C9 -75°; C6-C11-O12-H34 -49°; C2 on C3 axial; C7 on C6 equatorial; O12 on C11 equatorial; Cl14 on C13 equatorial; hydrogen bond O12-H···N8 1.92 Å, 0.0
- 2: C1-C2-C3-C4 -69°; N5-C6-C7-N8 -60°; C6-C7-N8-C9 -109°; C6-C11-O12-H34 172°; C2 on C3 axial; C7 on C6 equatorial; O12 on C11 equatorial; Cl14 on C13 equatorial, 1.0
- 3: C1-C2-C3-C4 -71°; N5-C6-C7-N8 42°; C6-C7-N8-C9 -179°; C6-C11-O12-H34 173°; C2 on C3 axial; C7 on C6 equatorial; O12 on C11 equatorial; Cl14 on C13 equatorial, 9.8
- 4: C1-C2-C3-C4 -67°; N5-C6-C7-N8 73°; C6-C7-N8-C9 61°; C6-C11-O12-H34 173°; C2 on C3 axial; C7 on C6 equatorial; O12 on C11 equatorial; Cl14 on C13 equatorial, 14.2
- 5: C1-C2-C3-C4 -61°; N5-C6-C7-N8 -178°; C6-C7-N8-C9 159°; C6-C11-O12-H34 -55°; hydrogen bond O12-H···N8 2.06 Å, 17.5

**CCC/N=C(/C[N+](=O)[O-])OC**

- 1: C1-C2-C3-N4 -68°; C2-C3-N4-C5 103°; N4-C5-C6-N7 111°; C5-C6-N7-O8 164°; N4-C5-O10-C11 -178°, 0.0
- 2: C1-C2-C3-N4 -67°; C2-C3-N4-C5 105°; N4-C5-C6-N7 110°; C5-C6-N7-O8 169°; N4-C5-O10-C11 174°, 0.0
- 3: C1-C2-C3-N4 -64°; C2-C3-N4-C5 175°; N4-C5-C6-N7 109°; C5-C6-N7-O8 -13°; N4-C5-O10-C11 -179°, 0.2
- 4: C1-C2-C3-N4 -180°; C2-C3-N4-C5 -180°; N4-C5-C6-N7 110°; C5-C6-N7-O8 -12°; N4-C5-O10-C11 -179°, 1.0

**CCC/N=C(\C[N+](=O)[O-])OC**

- 1: C1-C2-C3-N4 179°; C2-C3-N4-C5 106°; N4-C5-C6-N7 -67°; C5-C6-N7-O8 133°; N4-C5-O10-C11 2°, 0.0
- 2: C1-C2-C3-N4 -66°; C2-C3-N4-C5 129°; N4-C5-C6-N7 -112°; C5-C6-N7-O8 36°; N4-C5-O10-C11 5°, 1.3
- 3: C1-C2-C3-N4 -175°; C2-C3-N4-C5 -96°; N4-C5-C6-N7 116°; C5-C6-N7-O8 135°; N4-C5-O10-C11 -4°, 2.0
- 4: C1-C2-C3-N4 -62°; C2-C3-N4-C5 -124°; N4-C5-C6-N7 92°; C5-C6-N7-O8 -35°; N4-C5-O10-C11 -4°, 2.7
- 5: C1-C2-C3-N4 -180°; C2-C3-N4-C5 173°; N4-C5-C6-N7 -103°; C5-C6-N7-O8 36°; N4-C5-O10-C11 4°, 3.6

**C#CCCNC(=O)[C@@H](N)c1ccc([N+](=O)[O-])cc1**

- 1: C2-C3-C4-N5 178°; C3-C4-N5-C6 77°; C4-N5-C6-O7 5°; N5-C6-C8-N9 -22°; C6-C8-N9-H26 171°, 0.0
- 2: C2-C3-C4-N5 59°; C3-C4-N5-C6 80°; C4-N5-C6-O7 9°; N5-C6-C8-N9 -145°; C6-C8-N9-H26 -155°, 0.0
- 3: C2-C3-C4-N5 59°; C3-C4-N5-C6 78°; C4-N5-C6-O7 8°; N5-C6-C8-N9 -147°; C6-C8-N9-H26 -36°, 0.1
- 4: C2-C3-C4-N5 54°; C3-C4-N5-C6 141°; C4-N5-C6-O7 -1°; N5-C6-C8-N9 -147°; C6-C8-N9-H26 -155°, 0.5
- 5: C2-C3-C4-N5 179°; C3-C4-N5-C6 78°; C4-N5-C6-O7 1°; N5-C6-C8-N9 -148°; C6-C8-N9-H26 -155°, 5.4